Conformers (computed, isolated molecules, atoms numbered as in the SMILES, hydrogens last, ±0.4 kJ/mol)

NC(=O)[C@@H]1SCC[C@H]1B(O)O/C=C/c1cnc2cncnc2n1:

conformer: shape, energy above the lowest (kJ/mol)
- 1: H24-N1-C2-O3 0°; N1-C2-C4-S5 10°; C7-C8-B9-O10 160°; C8-B9-O10-H32 2°; C8-B9-O11-C12 180°; hydrogen bond O10-H···O3 1.71 Å, 0.00
- 2: H24-N1-C2-O3 1°; N1-C2-C4-S5 24°; C7-C8-B9-O10 130°; C8-B9-O10-H32 14°; C8-B9-O11-C12 -18°; hydrogen bond O10-H···O3 1.78 Å, 16.48
- 3: H24-N1-C2-O3 4°; N1-C2-C4-S5 -4°; C7-C8-B9-O10 88°; C8-B9-O10-H32 -2°; C8-B9-O11-C12 176°, 28.20
- 4: H24-N1-C2-O3 -172°; N1-C2-C4-S5 2°; C7-C8-B9-O10 -107°; C8-B9-O10-H32 -178°; C8-B9-O11-C12 179°, 33.70

NC(=O)[C@@H]1SCC[C@H]1B(O)O/C=C\c1cnc2cncnc2n1:

- 1: H24-N1-C2-O3 179°; N1-C2-C4-S5 14°; C7-C8-B9-O10 156°; C8-B9-O10-H32 -1°; C8-B9-O11-C12 165°; hydrogen bond O10-H···O3 1.73 Å, 0.00
- 2: H24-N1-C2-O3 0°; N1-C2-C4-S5 8°; C7-C8-B9-O10 164°; C8-B9-O10-H32 1°; C8-B9-O11-C12 -178°; hydrogen bond O10-H···O3 1.71 Å, 9.19
- 3: H24-N1-C2-O3 171°; N1-C2-C4-S5 -88°; C7-C8-B9-O10 -29°; C8-B9-O10-H32 1°; C8-B9-O11-C12 -178°; hydrogen bond N1-H···N21 2.13 Å, 31.41
- 4: H24-N1-C2-O3 -172°; N1-C2-C4-S5 -4°; C7-C8-B9-O10 56°; C8-B9-O10-H32 178°; C8-B9-O11-C12 -22°, 39.56

COC(=N)CC(N)=O:

- 1: C1-O2-C3-N4 1°; O2-C3-C5-C6 74°; C3-C5-C6-N7 -50°; C5-C6-N7-H15 177°, 0.00
- 2: C1-O2-C3-N4 1°; O2-C3-C5-C6 -154°; C3-C5-C6-N7 130°; C5-C6-N7-H15 -180°; hydrogen bond N4-H···O8 2.12 Å, 2.45

Nc1ccc(/C=C/C(=O)OCB(O)O)cc1:

- 1: H17-N1-C2-C3 -25°; C4-C5-C6-C7 175°; C6-C7-C8-O9 179°; C7-C8-O10-C11 -174°; C8-O10-C11-B12 -74°; hydrogen bond O13-H···O9 1.87 Å, 0.00
- 2: H17-N1-C2-C3 158°; C4-C5-C6-C7 -178°; C6-C7-C8-O9 1°; C7-C8-O10-C11 -179°; C8-O10-C11-B12 -47°, 7.85
- 3: H17-N1-C2-C3 158°; C4-C5-C6-C7 0°; C6-C7-C8-O9 -179°; C7-C8-O10-C11 180°; C8-O10-C11-B12 49°, 10.68
- 4: H17-N1-C2-C3 24°; C4-C5-C6-C7 178°; C6-C7-C8-O9 177°; C7-C8-O10-C11 174°; C8-O10-C11-B12 76°; hydrogen bond O13-H···O9 1.89 Å, 13.45
- 5: H17-N1-C2-C3 24°; C4-C5-C6-C7 173°; C6-C7-C8-O9 -5°; C7-C8-O10-C11 -180°; C8-O10-C11-B12 68°, 13.95

OB(O)CO[SiH3]:

- 1: H7-O1-B2-O3 -180°; O1-B2-O3-H8 0°; O1-B2-C4-O5 0°; B2-C4-O5-Si6 -177°; hydrogen bond O1-H···O5 2.15 Å, 0.00
- 2: H7-O1-B2-O3 -180°; O1-B2-O3-H8 -180°; O1-B2-C4-O5 0°; B2-C4-O5-Si6 -177°; hydrogen bond O1-H···O5 2.14 Å, 11.10
- 3: H7-O1-B2-O3 0°; O1-B2-O3-H8 0°; O1-B2-C4-O5 -176°; B2-C4-O5-Si6 -88°, 30.86

CC(=O)C/C=N/CC(F)(F)F:

- 1: C1-C2-C4-C5 -169°; C2-C4-C5-N6 125°; C5-N6-C7-C8 -122°; N6-C7-C8-F9 -180°, 0.00
- 2: C1-C2-C4-C5 -85°; C2-C4-C5-N6 106°; C5-N6-C7-C8 121°; N6-C7-C8-F9 61°, 1.03
- 3: C1-C2-C4-C5 162°; C2-C4-C5-N6 -134°; C5-N6-C7-C8 -127°; N6-C7-C8-F9 -61°, 1.42
- 4: C1-C2-C4-C5 170°; C2-C4-C5-N6 -131°; C5-N6-C7-C8 -128°; N6-C7-C8-F9 61°, 1.43
- 5: C1-C2-C4-C5 -62°; C2-C4-C5-N6 107°; C5-N6-C7-C8 116°; N6-C7-C8-F9 -180°, 2.33